# Effects of one substituent (calculated, gas phase, 298.15 K, ±0.03 eV)

## Bond dissociation enthalpy

substituent	molecule	product	bond dissociation enthalpy (eV)
acetyl	CC(=O)C(NC(=O)c1ccccc1)S(C)(=O)=O	CC(=O)C(NC(=O)c1cc[c]cc1)S(C)(=O)=O + [H]	4.902
ethynyl	C#CC(NC(=O)c1ccccc1)S(C)(=O)=O	C#CC(NC(=O)c1cc[c]cc1)S(C)(=O)=O + [H]	4.903
trifluoromethyl	CS(=O)(=O)C(NC(=O)c1ccccc1)C(F)(F)F	CS(=O)(=O)C(NC(=O)c1cc[c]cc1)C(F)(F)F + [H]	4.905
carboxy	CS(=O)(=O)C(NC(=O)c1ccccc1)C(=O)O	CS(=O)(=O)C(NC(=O)c1cc[c]cc1)C(=O)O + [H]	4.905
cyano	CS(=O)(=O)C(C#N)NC(=O)c1ccccc1	CS(=O)(=O)C(C#N)NC(=O)c1cc[c]cc1 + [H]	4.908

substituent	molecule	product	bond dissociation enthalpy (eV)
4-aminophenyl	Nc1ccc(-c2ccc(-c3cccs3)cc2)cc1	Nc1ccc(-c2c[c]c(-c3cccs3)cc2)cc1 + [H]	4.875
methoxy	2-(4-methoxyphenyl)thiophene, COc1ccc(-c2cccs2)cc1	COc1c[c]c(-c2cccs2)cc1 + [H]	4.877
amino	2-(4-aminophenyl)thiophene, Nc1ccc(-c2cccs2)cc1	Nc1c[c]c(-c2cccs2)cc1 + [H]	4.879
chloro	2-(4-chlorophenyl)thiophene, Clc1ccc(-c2cccs2)cc1	Clc1c[c]c(-c2cccs2)cc1 + [H]	4.881
nitro	2-(4-nitrophenyl)thiophene, O=[N+]([O-])c1ccc(-c2cccs2)cc1	O=[N+]([O-])c1c[c]c(-c2cccs2)cc1 + [H]	4.902

## Loss of hydrogen from the alcohol

substituent	molecule	product	reaction enthalpy (eV)
4-cyanophenyl	N#Cc1ccc(C(CO)CO)cc1	N#Cc1ccc(C(C=O)CO)cc1 + [H][H]	0.741
2-furyl	OCC(CO)c1ccco1	O=CC(CO)c1ccco1 + [H][H]	0.790
chloro	OCC(Cl)CO	O=CC(Cl)CO + [H][H]	0.864
fluoro	OCC(F)CO	O=CC(F)CO + [H][H]	0.913
nitro	O=[N+]([O-])C(CO)CO	O=CC(CO)[N+](=O)[O-] + [H][H]	1.019